**Proton affinities (calculated, gas phase, 298.15 K, ±0.4 kcal/mol)**

Cc1cc(C#N)n[nH]1:

ion formed: atom; proton affinity (kcal/mol)
Cc1cc(C#N)[nH+][nH]1: N; 203.3
Cc1cc(C#[NH+])n[nH]1: N; 195.6

Cc1cc(O)[nH]n1:

Cc1cc(O)[nH][nH+]1: N; 221.6
Cc1cc([OH2+])[nH]n1: O; 164.7

Cc1ccn[nH]1:

Cc1cc[nH+][nH]1: N; 218.6

ClCc1cc[nH]n1:

ClCc1cc[nH][nH+]1: N; 214.0